## Electron affinities of radicals, computed (isolated molecules, 298.15 K, machine-learned potential, ±0.5 kcal/mol)

radical                       anion                          electron affinity (kcal/mol)
CC(=O)c1ccc2ccc(C[NH])cc2n1   CC(=O)c1ccc2ccc(C[NH-])cc2n1   34.5
[CH2]C(=O)c1ccc2ccc(CN)cc2n1  [CH2-]C(=O)c1ccc2ccc(CN)cc2n1  49.3
[CH2]C(=O)CC(=O)N=C           C=NC(=O)CC([CH2-])=O           55.2
[CH2]S(=O)(=O)c1cc(Cl)[nH]n1  [CH2-]S(=O)(=O)c1cc(Cl)[nH]n1  56.6
C=NC(=O)[CH]C(C)=O            C=NC(=O)[CH-]C(C)=O            69.2
[S]c1cnc(Cl)nc1               [S-]c1cnc(Cl)nc1               71.6
CS(=O)(=O)C1=N[N]C(Cl)=C1     CS(=O)(=O)c1cc(Cl)[n-]n1       94.6